Calculated positions (Å), relaxed molecules. Atoms in the order of the SMILES, hydrogens last

O=C(OCBr)OCC1CCC1

Positions:
O1 -1.100 1.666 1.987
C2 -0.020 1.615 1.470
O3 0.970 2.522 1.633
C4 0.694 3.522 2.570
Br5 1.120 2.939 4.374
O6 0.423 0.690 0.636
C7 -0.535 -0.348 0.340
C8 0.126 -1.311 -0.600
C9 -0.755 -2.440 -1.180
C10 -0.001 -2.269 -2.518
C11 0.420 -0.860 -2.046
H12 -0.354 3.790 2.576
H13 1.352 4.351 2.350
H14 -0.835 -0.824 1.274
H15 -1.415 0.109 -0.112
H16 1.024 -1.723 -0.139
H17 -0.729 -3.410 -0.690
H18 -1.792 -2.112 -1.271
H19 0.856 -2.938 -2.573
H20 -0.575 -2.349 -3.437
H21 -0.299 -0.104 -2.366
H22 1.425 -0.516 -2.277

Double bond: O1=C2

C=C[C@@H](N)O/C=C/C(C)=O

Positions:
C1 -1.205 -3.575 1.250
C2 -0.673 -2.783 0.323
C3 -0.661 -1.288 0.403
N4 -0.885 -0.812 1.723
O5 0.634 -0.908 -0.150
C6 0.791 0.369 -0.519
C7 -0.111 1.365 -0.504
C8 0.210 2.724 -0.964
C9 1.606 3.039 -1.448
O10 -0.649 3.588 -0.944
H11 -1.668 -3.169 2.137
H12 -1.192 -4.649 1.128
H13 -0.224 -3.195 -0.570
H14 -1.419 -0.868 -0.261
H15 -0.896 0.195 1.771
H16 -0.179 -1.166 2.355
H17 1.802 0.538 -0.866
H18 -1.131 1.236 -0.173
H19 1.892 2.387 -2.272
H20 2.329 2.901 -0.643
H21 1.629 4.073 -1.778

Double bonds: C1=C2, C6=C7, C8=O10